# Reaction energies (calculated, isolated molecules, 298.15 K, ±0.7 kcal/mol)

{"reaction": "CC(C)C + CC1CC(CO)CO1 = CC(C)(C)C1CC(CO)CO1 + C", "heat_of_reaction_kcal_per_mol": -4.2, "delta_g_kcal_per_mol": -2.1}
{"reaction": "CC(C)(C)C1OCC(Cl)C1Cl + Cl = CC(C)(C)C1CC(Cl)CO1 + ClCl", "heat_of_reaction_kcal_per_mol": 29.0, "delta_g_kcal_per_mol": 28.0}
{"reaction": "CC(C)C + CC1CC(F)CO1 = CC(C)(C)C1CC(F)CO1 + C", "heat_of_reaction_kcal_per_mol": -4.4, "delta_g_kcal_per_mol": -2.3}
{"reaction": "CC + CC(C)C1CC(N)CO1 = CC(C)(C)C1CC(N)CO1 + C", "heat_of_reaction_kcal_per_mol": -5.2, "delta_g_kcal_per_mol": -3.2}
{"reaction": "CC(C)(CCl)C1CCOC1 + Cl = CC(C)(C)C1CCOC1 + ClCl", "heat_of_reaction_kcal_per_mol": 29.0, "delta_g_kcal_per_mol": 28.4}
{"reaction": "CC(C)(CCl)C1COC(Br)C1 + Cl = CC(C)(C)C1COC(Br)C1 + ClCl", "heat_of_reaction_kcal_per_mol": 28.1, "delta_g_kcal_per_mol": 27.4}